**Isomers (calculated, gas phase, 298.15 K)**

**C6H8F3N5O2 (±0.7 kcal/mol)**

isomer	relative enthalpy (kcal/mol)
CCO/C(=C\OC(F)(F)F)n1nnc(N)n1	0.0
NN(/C(=C\CCO)C(F)(F)F)c1nnon1	47.8

**C8H15NO2 (±0.5 kcal/mol)**

isomer	relative enthalpy (kcal/mol)
CC[C@H](CC=O)CNC(C)=O	0.0
CC(C)[C@H](O)[C@@H](O)CCC#N	10.4
CC(=O)CC[C@](N)(O)C1CC1	20.1

**C15H18O (±0.3 kcal/mol)**

isomer	relative enthalpy (kcal/mol)
CC(=O)C/C=C(\c1ccc(C)cc1)C1CC1	0.0
CC(=O)C/C=C(/c1ccc(C)cc1)C1CC1	0.4